Conformers of CS[C@H]1C[C@](Cl)(/C(S)=C(\C)B(O)O)CS1, computed (isolated molecules, atoms numbered as in the SMILES, hydrogens last, machine-learned potential, ±0.4 kJ/mol)

conformer,shape,relative energy (kJ/mol)
1,C1-S2-C3-C4 80°; C4-C5-C7-S8 29°; C5-C7-S8-H22 56°; C7-C9-B11-O12 -159°; C9-B11-O12-H26 180°,0.00
2,C1-S2-C3-C4 177°; C4-C5-C7-S8 -1°; C5-C7-S8-H22 80°; C7-C9-B11-O12 -94°; C9-B11-O12-H26 -178°,6.33
3,C1-S2-C3-C4 -61°; C4-C5-C7-S8 -142°; C5-C7-S8-H22 -70°; C7-C9-B11-O12 -101°; C9-B11-O12-H26 -178°,14.10
4,C1-S2-C3-C4 171°; C4-C5-C7-S8 13°; C5-C7-S8-H22 69°; C7-C9-B11-O12 -85°; C9-B11-O12-H26 -178°,16.40